## Computed reaction energies (isolated molecules, 298.15 K, ±0.6 kcal/mol)

reaction: type | heat of reaction (kcal/mol) | ΔG (kcal/mol)
- CC(=O)OC(N)CCN + C -> CC(=O)OC(C)N + CCN: exchange of groups with methane | 3.5 | 1.5
- CC(=O)OC(N)CCN + C -> CC + NCCC(N)OC=O: exchange of groups with methane | 10.3 | 10.4
- CC(=O)OC(N)CCN + ClCl -> NCCC(N)OC(=O)CCl + Cl: chlorination of a saturated carbon | -22.1 | -21.4
- CC(=O)OC(N)CCN + O -> CC(=O)O + NCCC(N)O: hydrolysis of the C(=O)-O bond | 1.6 | 0.9
- CC(C)c1cscc1F + ClCl -> CC(CCl)c1cscc1F + Cl: chlorination of a saturated carbon | -28.6 | -28.1
- CC(C)c1cscc1F + C -> CCC + Cc1cscc1F: exchange of groups with methane | 3.5 | 1.3
- CC(C)c1cscc1F + O[N+](=O)[O-] -> CC(C)c1csc([N+](=O)[O-])c1F + O: nitration of the aromatic ring with nitric acid | -22.8 | -21.6
- CC(C)c1cscc1F + ClCl -> CC(C)(Cl)c1cscc1F + Cl: chlorination of a saturated carbon | -31.4 | -30.3